# Conformers, computed (gas phase, atoms numbered as in the SMILES, hydrogens last, ±0.4 kJ/mol)

## C#C[C@@H]1CS[C@H](OC)[C@H](N(C)C)C1

conformer: shape | energy above the lowest (kJ/mol)
- 1: S5-C6-O7-C8 71°; C6-C9-N10-C11 -68°; C2 on C3 equatorial; O7 on C6 axial; N10 on C9 equatorial | 0.00
- 2: S5-C6-O7-C8 73°; C6-C9-N10-C11 149°; C2 on C3 equatorial; O7 on C6 axial; N10 on C9 equatorial | 0.24
- 3: S5-C6-O7-C8 70°; C6-C9-N10-C11 160°; C2 on C3 equatorial; O7 on C6 axial; N10 on C9 equatorial | 5.99
- 4: S5-C6-O7-C8 75°; C6-C9-N10-C11 80°; C2 on C3 equatorial; O7 on C6 axial; N10 on C9 equatorial | 9.82
- 5: S5-C6-O7-C8 -49°; C6-C9-N10-C11 -76°; C2 on C3 equatorial; O7 on C6 axial; N10 on C9 equatorial | 23.98

## CC#Cc1ccc(B(O)O)s1

- 1: C6-C7-B8-O9 -179°; C7-B8-O9-H17 0°; C7-B8-O10-H18 -180° | 0.00
- 2: C6-C7-B8-O9 -180°; C7-B8-O9-H17 -180°; C7-B8-O10-H18 0° | 0.26
- 3: C6-C7-B8-O9 180°; C7-B8-O9-H17 180°; C7-B8-O10-H18 180° | 9.66

## CSc1cccc(C[SiH3])c1

- 1: C1-S2-C3-C4 175°; C6-C7-C8-Si9 -91° | 0.00
- 2: C1-S2-C3-C4 -122°; C6-C7-C8-Si9 91° | 3.96
- 3: C1-S2-C3-C4 -56°; C6-C7-C8-Si9 89° | 4.11
- 4: C1-S2-C3-C4 58°; C6-C7-C8-Si9 88° | 4.27
- 5: C1-S2-C3-C4 125°; C6-C7-C8-Si9 87° | 4.49

## C=Cc1ccc(N)o1

- 1: C1-C2-C3-C4 180°; C5-C6-N7-H14 -154° | 0.00
- 2: C1-C2-C3-C4 0°; C5-C6-N7-H14 -150° | 7.00